**Reaction thermochemistry, computed (gas phase, 298.15 K, ±4 kJ/mol)**

reaction,type,ΔH (kJ/mol),Gibbs energy of reaction (kJ/mol)
O=C(O)CCc1cccc(-c2cccs2)c1 + C ⇌ CCCc1cccc(-c2cccs2)c1 + O=CO,exchange of groups with methane,43.0,32.1
O=C(O)CCc1cccc(-c2cccs2)c1 + ClCl ⇌ O=C(O)CCc1cccc(-c2ccc(Cl)s2)c1 + Cl,chlorination of the aromatic ring,-106.9,-104.7